Calculated enthalpies of isomers (isolated molecules, 298.15 K)

C15H19BrN4 (±0.3 kcal/mol)

| isomer | enthalpy above the lowest of these (kcal/mol) |
| --- | --- |
| C[C@H]1[C@@H](Nc2ncc3cccnc3n2)CCCC[C@@H]1Br | 0.9 |
| C[C@@H]1[C@@H](Br)CCCC[C@H]1Nc1ncc2cccnc2n1 | 0.4 |
| C[C@@H]1[C@@H](Nc2ncc3cccnc3n2)CCCC[C@@H]1Br | 0.2 |
| C[C@@H]1[C@H](Br)CCCC[C@@H]1Nc1ncc2cccnc2n1 | 0.0 |

C11H7FN4O2S2 (±0.9 kcal/mol)

| isomer | enthalpy above the lowest of these (kcal/mol) |
| --- | --- |
| O=S(=O)(Nc1ccc(F)c2nscc12)c1ccnnc1 | 14.5 |
| CS(=O)(=O)c1cnc(Sc2ncc(C#N)cn2)c(F)c1 | 0.0 |

C12H17N5O3S (±0.3 kcal/mol)

| isomer | enthalpy above the lowest of these (kcal/mol) |
| --- | --- |
| CC(=O)N[C@@]1(C(N)=O)CSCO[C@@H]1NCc1ccncn1 | 1.6 |
| CC(=O)N[C@@]1(C(N)=O)CSCO[C@H]1NCc1ccncn1 | 0.0 |

C3H4F3NO (±0.18 kcal/mol)

| isomer | enthalpy above the lowest of these (kcal/mol) |
| --- | --- |
| O/C=N\CC(F)(F)F | 3.1 |
| O/C=N/CC(F)(F)F | 0.0 |